**Calculated proton affinity by substituent (gas phase, 298.15 K, ±1.9 kJ/mol)**

substituent: molecule, product, proton affinity (kJ/mol)
nitro: O=[N+]([O-])COCCO, O=[N+]([O-])C[OH+]CCO, 769.5
methyl: CCOCCO, CC[OH+]CCO, 844.3
trifluoromethyl: OCCOCC(F)(F)F, OCC[OH+]CC(F)(F)F, 790.4
methylthio: CSCOCCO, CSC[OH+]CCO, 837.6
chloro: OCCOCCl, OCC[OH+]CCl, 793.9
formyl: O=CCOCCO, O=CC[OH+]CCO, 831.9
bromo: OCCOCBr, OCC[OH+]CBr, 793.4
H: COCCO, C[OH+]CCO, 830.2